Bond dissociation enthalpies, calculated (gas phase, 298.15 K, from a machine-learned potential, ±2 kJ/mol)

C#CC1CCN(C#C)C1:

bond  radicals formed                           bond dissociation enthalpy (kJ/mol)
C-H   [C]#CC1CCN(C#C)C1 + [H] (hydrogen atom)   558.6
C-C   [C]#C + C#CN1C[CH]CC1                     511.0
C-H   [C]#CN1CCC(C#C)C1 + [H] (hydrogen atom)   470.1
C-N   C#CC1CC[N]C1 + [C]#C                      467.1
C-H   C#CC1[CH]CN(C#C)C1 + [H] (hydrogen atom)  413.6
C-H   C#CC1[CH]N(C#C)CC1 + [H] (hydrogen atom)  386.3
C-H   C#CC1C[CH]N(C#C)C1 + [H] (hydrogen atom)  382.9
C-H   C#C[C]1CCN(C#C)C1 + [H] (hydrogen atom)   359.7

C#CC1CCN(C)C1:

bond  radicals formed                          bond dissociation enthalpy (kJ/mol)
C-H   [C]#CC1CCN(C)C1 + [H] (hydrogen atom)    557.2
C-C   [C]#C + CN1C[CH]CC1                      513.1
C-H   C#CC1[CH]CN(C)C1 + [H] (hydrogen atom)   412.9
C-H   C#CC1CCN([CH2])C1 + [H] (hydrogen atom)  387.5
C-H   C#CC1[CH]N(C)CC1 + [H] (hydrogen atom)   384.4
C-H   C#CC1C[CH]N(C)C1 + [H] (hydrogen atom)   380.5
C-H   C#C[C]1CCN(C)C1 + [H] (hydrogen atom)    359.1
C-N   C#CC1CC[N]C1 + [CH3] (methyl radical)    323.6